Isomers of C13H12F3N3O2 (calculated, isolated molecules, 298.15 K, ±4 kJ/mol)

| isomer | ΔH relative to the lowest isomer listed (kJ/mol) |
| --- | --- |
| CN(C)c1cccc(NC(=O)c2coc(C(F)(F)F)c2)n1 | 0.0 |
| Cc1cc(CN)nc(CC(=O)c2ccc(C(F)(F)F)o2)n1 | 18.2 |
| O[C@H](c1ccccc1)N1CCc2nc(OC(F)(F)F)[nH]c21 | 47.3 |
| Cc1ccc2c(c1[C@H](O)c1nncn1C(F)(F)F)OCC2 | 58.0 |